Computed electron affinities of radicals (isolated molecules, 298.15 K, ±0.5 kcal/mol)

{"radical": "CN(C)C(C)(C)[CH]C#N", "anion": "CN(C)C(C)(C)[CH-]C#N", "electron_affinity_kcal_per_mol": 38.4}
{"radical": "NC[CH]C(=O)Nc1ccccc1", "anion": "NC[CH-]C(=O)Nc1ccccc1", "electron_affinity_kcal_per_mol": 44.8}
{"radical": "NCCC(=O)[N]c1ccccc1", "anion": "NCCC(=O)[N-]c1ccccc1", "electron_affinity_kcal_per_mol": 64.5}